# Conformers, computed (isolated molecules, atoms numbered as in the SMILES, hydrogens last, from a machine-learned potential, ±0.4 kJ/mol)

## C=Cc1nnc(NO)c(/C=N/[C@H]2O[C@](Br)(CCl)CS2)n1

conformer	shape	energy above the lowest (kJ/mol)
1	C1-C2-C3-N4 179°; N5-C6-N7-O8 -15°; C6-N7-O8-H25 11°; C6-C9-C10-N11 -2°; C10-N11-C12-O13 2°; hydrogen bond N7-H···N11 2.11 Å; hydrogen bond O8-H···N5 1.94 Å	0.00
2	C1-C2-C3-N4 2°; N5-C6-N7-O8 15°; C6-N7-O8-H25 -11°; C6-C9-C10-N11 3°; C10-N11-C12-O13 0°; hydrogen bond N7-H···N11 2.10 Å; hydrogen bond O8-H···N5 1.95 Å	4.05
3	C1-C2-C3-N4 180°; N5-C6-N7-O8 14°; C6-N7-O8-H25 -11°; C6-C9-C10-N11 4°; C10-N11-C12-O13 2°; hydrogen bond N7-H···N11 2.10 Å; hydrogen bond O8-H···N5 1.95 Å	5.72
4	C1-C2-C3-N4 180°; N5-C6-N7-O8 12°; C6-N7-O8-H25 -8°; C6-C9-C10-N11 1°; C10-N11-C12-O13 142°; hydrogen bond N7-H···N11 2.06 Å; hydrogen bond O8-H···N5 1.95 Å	6.77
5	C1-C2-C3-N4 179°; N5-C6-N7-O8 -131°; C6-N7-O8-H25 -96°; C6-C9-C10-N11 0°; C10-N11-C12-O13 138°; hydrogen bond O8-H···N11 1.97 Å	11.28

## C=Cc1nnc(NO)c(/C=N\[C@H]2O[C@](Br)(CCl)CS2)n1

conformer	shape	energy above the lowest (kJ/mol)
1	C1-C2-C3-N4 180°; N5-C6-N7-O8 -10°; C6-N7-O8-H25 4°; C6-C9-C10-N11 -159°; C10-N11-C12-O13 156°; hydrogen bond O8-H···N5 1.91 Å	0.00
2	C1-C2-C3-N4 2°; N5-C6-N7-O8 142°; C6-N7-O8-H25 116°; C6-C9-C10-N11 -78°; C10-N11-C12-O13 -13°	6.28
3	C1-C2-C3-N4 180°; N5-C6-N7-O8 -17°; C6-N7-O8-H25 13°; C6-C9-C10-N11 -75°; C10-N11-C12-O13 -14°; hydrogen bond O8-H···N5 1.93 Å	9.34
4	C1-C2-C3-N4 -177°; N5-C6-N7-O8 135°; C6-N7-O8-H25 129°; C6-C9-C10-N11 -125°; C10-N11-C12-O13 148°	10.33

## C=Cc1nnc(NO)c(/C=N\[C@H]2O[C@@](Br)(CCl)CS2)n1

conformer	shape	energy above the lowest (kJ/mol)
1	C1-C2-C3-N4 176°; N5-C6-N7-O8 -125°; C6-N7-O8-H25 -131°; C6-C9-C10-N11 -158°; C10-N11-C12-O13 154°	0.00
2	C1-C2-C3-N4 179°; N5-C6-N7-O8 -16°; C6-N7-O8-H25 12°; C6-C9-C10-N11 -79°; C10-N11-C12-O13 -17°; hydrogen bond O8-H···N5 1.93 Å	1.54
3	C1-C2-C3-N4 4°; N5-C6-N7-O8 -17°; C6-N7-O8-H25 13°; C6-C9-C10-N11 -78°; C10-N11-C12-O13 -17°; hydrogen bond O8-H···N5 1.93 Å	5.96
4	C1-C2-C3-N4 0°; N5-C6-N7-O8 140°; C6-N7-O8-H25 121°; C6-C9-C10-N11 -55°; C10-N11-C12-O13 115°; hydrogen bond O8-H···O13 1.99 Å	13.96

## COc1ccc2nc(C#N)[nH]c2c1

conformer	shape	energy above the lowest (kJ/mol)
1	C1-O2-C3-C4 180°	0.00
2	C1-O2-C3-C4 -1°	3.21

## NC(=O)[C@H]1CO[C@@H](S)C1

conformer	shape	energy above the lowest (kJ/mol)
1	H10-N1-C2-O3 -1°; N1-C2-C4-C5 108°; O6-C7-S8-H16 87°	0.00
2	H10-N1-C2-O3 177°; N1-C2-C4-C5 -44°; O6-C7-S8-H16 -68°; hydrogen bond N1-H···O6 2.17 Å	2.83
3	H10-N1-C2-O3 -1°; N1-C2-C4-C5 98°; O6-C7-S8-H16 -65°	4.12
4	H10-N1-C2-O3 -170°; N1-C2-C4-C5 -45°; O6-C7-S8-H16 77°; hydrogen bond N1-H···O6 2.12 Å	5.46
5	H10-N1-C2-O3 173°; N1-C2-C4-C5 -43°; O6-C7-S8-H16 172°; hydrogen bond N1-H···O6 2.22 Å	13.84

## C#C/C=C/CC(N)=O

conformer	shape	energy above the lowest (kJ/mol)
1	C3-C4-C5-C6 111°; C4-C5-C6-N7 -29°; C5-C6-N7-H14 -178°	0.00
2	C3-C4-C5-C6 122°; C4-C5-C6-N7 -97°; C5-C6-N7-H14 170°	3.99
3	C3-C4-C5-C6 9°; C4-C5-C6-N7 95°; C5-C6-N7-H14 -11°	6.77
4	C3-C4-C5-C6 -111°; C4-C5-C6-N7 -88°; C5-C6-N7-H14 -12°	7.32